# Conformers (calculated, isolated molecules, atoms numbered as in the SMILES, hydrogens last, from a machine-learned potential, ±0.4 kJ/mol)

## C[S@](=O)C(=N)Cc1ccc([N+](=O)[O-])cc1

conformer	shape	ΔE (kJ/mol)
1	C1-S2-C4-N5 109°; S2-C4-C6-C7 -77°; C4-C6-C7-C8 -56°; C9-C10-N11-O12 -180°; hydrogen bond N5-H···O3 2.09 Å	0.00
2	C1-S2-C4-N5 110°; S2-C4-C6-C7 -72°; C4-C6-C7-C8 -63°; C9-C10-N11-O12 179°; hydrogen bond N5-H···O3 2.08 Å	0.04
3	C1-S2-C4-N5 109°; S2-C4-C6-C7 -80°; C4-C6-C7-C8 -61°; C9-C10-N11-O12 2°; hydrogen bond N5-H···O3 2.09 Å	0.07
4	C1-S2-C4-N5 113°; S2-C4-C6-C7 -167°; C4-C6-C7-C8 -79°; C9-C10-N11-O12 0°; hydrogen bond N5-H···O3 2.09 Å	3.23

## C[S@](=O)C(=N)Cc1ccncc1

conformer	shape	ΔE (kJ/mol)
1	C1-S2-C4-N5 112°; S2-C4-C6-C7 94°; C4-C6-C7-C8 -134°; hydrogen bond N5-H···O3 2.09 Å	0.00
2	C1-S2-C4-N5 110°; S2-C4-C6-C7 -67°; C4-C6-C7-C8 -53°; hydrogen bond N5-H···O3 2.08 Å	3.59
3	C1-S2-C4-N5 109°; S2-C4-C6-C7 -76°; C4-C6-C7-C8 -54°; hydrogen bond N5-H···O3 2.09 Å	3.75
4	C1-S2-C4-N5 -84°; S2-C4-C6-C7 -79°; C4-C6-C7-C8 107°	12.26

## C[S@](=O)CC(=N)C1CCC1

conformer	shape	ΔE (kJ/mol)
1	C1-S2-C4-C5 62°; S2-C4-C5-N6 -98°; C4-C5-C7-C8 62°	0.00
2	C1-S2-C4-C5 -81°; S2-C4-C5-N6 93°; C4-C5-C7-C8 -66°	5.69
3	C1-S2-C4-C5 -176°; S2-C4-C5-N6 112°; C4-C5-C7-C8 -164°	5.70
4	C1-S2-C4-C5 61°; S2-C4-C5-N6 -105°; C4-C5-C7-C8 -121°	6.78